Reaction enthalpies from bond strengths, computed (isolated molecules, 298.15 K, bond dissociation enthalpies in kJ/mol, machine-learned potential, ±1.8 kJ/mol):

CC(=O)CCC(=O)C(C)=O + C (methane) → CCCC(C)=O + CC(=O)C=O: ΔH 52.6 kJ/mol
  broken: C-C in CC(=O)CCC(=O)C(C)=O 359.7, C-H in C (methane) 438.0
  formed: C-C in CCCC(C)=O 374.4, C-H in CC(=O)C=O 370.7

FCCl + [H][H] (hydrogen) → CCl (chloromethane) + F (hydrogen fluoride): ΔH -90.7 kJ/mol
  broken: C-F in FCCl 459.0, H-H in [H][H] (hydrogen) 435.4
  formed: C-H in CCl (chloromethane) 414.8, F-H in F (hydrogen fluoride) 570.3